**Geometry and vibrations (calculated, gas phase, Å, at the energy minimum)**

C=CC(=C)SC, C5H8S:

14
C=CC(=C)SC
H -2.9814 0.3129 0.6471
C 0.3147 -0.1455 -1.9708
C 1.5874 0.3714 1.4460
H 1.9173 -0.8816 -0.8401
S -0.8203 1.2532 0.6279
C -1.9882 -0.1253 0.5827
H -1.9005 -0.6839 -0.3449
H -0.5723 0.4716 -2.0078
H -1.8290 -0.7834 1.4322
H 1.3605 0.8482 2.3873
C 1.0219 -0.2698 -0.8441
H 2.5553 -0.0987 1.3266
C 0.7070 0.3749 0.4338
H 0.6275 -0.6441 -2.8759

Harmonic vibrations (cm^-1): 82, 142, 168, 187, 252, 374, 446, 523, 636, 674, 731, 770, 916, 930, 944, 979, 995, 1012, 1048, 1262, 1318, 1354, 1404, 1453, 1473, 1495, 1622, 1675, 3053, 3142, 3148, 3149, 3152, 3158, 3247, 3249
Zero-point energy: 3.110 eV
Entropy at 298.15 K (vibrations below 60 cm^-1 counted as 60): 354.6 J/(mol K)
Rotational constants (GHz): 3.491, 2.659, 1.790

O=CC(=O)/C=C/[C@@H](O)C=O, C6H6O4:

16
O=CC(=O)/C=C/[C@@H](O)C=O
C 1.8979 -0.0990 1.0062
H 0.9272 0.1633 -1.4066
H -1.0820 1.4915 -2.5553
C 0.1610 -0.1213 -0.6923
H 3.2831 -0.1349 2.7263
C 0.4989 -0.2978 0.5867
C -1.2295 -0.3032 -1.2182
O -2.1160 -0.7720 -0.2531
H -0.2265 -0.5904 1.3307
H -2.8605 -0.1551 -0.2457
O 2.8122 0.2073 0.2661
O -2.7773 1.4829 -1.4628
H -1.1736 -1.0054 -2.0649
O 1.3893 -0.5817 3.3050
C 2.2202 -0.2906 2.4830
C -1.7244 1.0065 -1.8051

Harmonic vibrations (cm^-1): 33, 72, 102, 110, 144, 192, 237, 256, 314, 396, 440, 518, 563, 628, 648, 736, 844, 847, 914, 995, 1009, 1015, 1034, 1170, 1205, 1249, 1310, 1327, 1353, 1364, 1394, 1428, 1684, 1737, 1772, 1779, 2954, 2983, 2989, 3156, 3226, 3720
Zero-point energy: 3.090 eV
Entropy at 298.15 K (vibrations below 60 cm^-1 counted as 60): 423.3 J/(mol K)
Rotational constants (GHz): 2.770, 0.599, 0.537

O=CC(=O)/C=C\[C@@H](O)C=O, C6H6O4:

16
O=CC(=O)/C=C\[C@@H](O)C=O
H -3.6930 0.3099 0.9158
H 0.9038 0.5856 1.2419
O 2.6269 1.7984 -0.9409
O -1.3035 1.0899 0.6478
O 2.7088 -0.2570 0.6966
H 1.2534 -1.6686 -0.7155
O -3.5168 -1.4501 -0.0807
C -0.6974 -0.9900 -0.3579
C 1.5454 1.3875 -0.5985
C 1.4342 0.2111 0.3600
C -1.6137 -0.0181 0.2448
C 0.6390 -0.8879 -0.2840
C -3.0767 -0.4274 0.3776
H 3.3355 0.3388 0.2628
H 0.6054 1.8312 -0.9479
H -1.1514 -1.8535 -0.8217

Harmonic vibrations (cm^-1): 38, 76, 106, 134, 150, 183, 247, 320, 351, 407, 442, 488, 551, 611, 712, 741, 780, 828, 880, 1000, 1008, 1029, 1075, 1156, 1209, 1232, 1254, 1318, 1364, 1376, 1416, 1441, 1655, 1722, 1769, 1773, 2985, 3023, 3035, 3177, 3211, 3709
Zero-point energy: 3.098 eV
Entropy at 298.15 K (vibrations below 60 cm^-1 counted as 60): 417.2 J/(mol K)
Rotational constants (GHz): 3.335, 0.644, 0.591

C=C[C@@H](S/C=C\C#N)c1ccc(N)cc1, C12H12N2S:

27
C=C[C@@H](S/C=C\C#N)c1ccc(N)cc1
H -1.9238 -3.3873 1.5271
C 2.7473 -0.1430 -1.5190
H 3.2703 1.0187 1.6161
C 1.3960 -0.4414 -1.4137
H -0.7504 -1.2863 1.9464
N 4.8087 0.6414 -0.5133
C 2.7470 0.6083 0.7624
H 3.2691 -0.3220 -2.4500
H -3.4322 -0.5803 0.2348
C -4.2339 2.7263 0.1939
H 0.8749 -0.8464 -2.2716
H -1.1038 -0.9478 -1.0928
H 5.1450 1.3338 0.1347
H -2.0528 -2.9661 -0.2683
H 0.8805 0.5004 1.7899
C 3.4402 0.3895 -0.4311
C -1.0770 -1.5474 0.9466
C 0.7018 -0.2259 -0.2268
S -1.6385 1.0324 0.1548
H -5.3484 0.8945 0.2791
C -0.7645 -0.5615 -0.1316
N -4.1393 3.8817 0.1702
C -1.7237 -2.6914 0.7258
H 5.1449 0.8154 -1.4453
C -4.3526 1.3065 0.2236
C -3.2827 0.4916 0.1987
C 1.3978 0.3060 0.8592

Harmonic vibrations (cm^-1): 23, 37, 45, 57, 82, 102, 146, 178, 199, 260, 290, 296, 316, 344, 385, 393, 415, 424, 528, 533, 534, 614, 643, 656, 666, 704, 731, 767, 802, 823, 828, 842, 869, 940, 947, 949, 967, 971, 978, 1014, 1033, 1090, 1142, 1152, 1196, 1201, 1208, 1242, 1288, 1311, 1321, 1352, 1363, 1375, 1457, 1476, 1559, 1606, 1634, 1657, 1675, 1682, 2266, 3072, 3142, 3167, 3170, 3171, 3175, 3185, 3188, 3214, 3239, 3569, 3673
Zero-point energy: 5.737 eV
Entropy at 298.15 K (vibrations below 60 cm^-1 counted as 60): 521.3 J/(mol K)
Rotational constants (GHz): 0.972, 0.261, 0.224

CN(C)c1cnc(C(F)F)c2nn(C(=O)O)nc12, C9H9F2N5O2:

27
CN(C)c1cnc(C(F)F)c2nn(C(=O)O)nc12
C 0.5579 0.6064 3.5936
H 0.2056 -1.2215 -3.7654
C 0.5531 0.1482 2.1712
C 0.6638 -0.8189 -0.5080
H 1.7251 -3.1416 -1.2664
C 1.7680 -2.3444 -2.0052
H -0.4993 0.0275 -2.7403
H 1.6078 -2.7784 -2.9881
N 0.7183 -1.3765 -1.7606
H 1.3625 0.1350 4.1520
O -3.4846 2.9441 0.8597
H 2.7668 -1.8930 -1.9807
F -0.6290 0.3163 4.1897
N -1.4129 1.4569 1.3236
C -0.3842 0.6069 1.2127
H 1.2188 0.1102 -3.1811
H 2.3203 -1.8774 0.3487
N -1.3392 0.6954 -0.8115
C 1.5225 -1.1746 0.5262
O -3.5583 2.3075 -1.2885
H -2.9005 2.7222 1.6056
F 0.7014 1.9569 3.6570
C -3.0809 2.2780 -0.2060
C -0.3343 0.1334 -0.1207
N -1.9230 1.4567 0.0969
C 0.3917 -0.5598 -2.9229
N 1.4627 -0.7156 1.8086

Harmonic vibrations (cm^-1): 35, 55, 69, 71, 98, 104, 135, 149, 170, 222, 227, 261, 278, 295, 319, 346, 405, 437, 484, 504, 537, 581, 626, 639, 644, 651, 660, 673, 687, 766, 769, 808, 815, 875, 938, 1008, 1086, 1090, 1095, 1123, 1127, 1163, 1180, 1197, 1212, 1246, 1279, 1322, 1332, 1361, 1379, 1386, 1400, 1408, 1440, 1450, 1455, 1487, 1501, 1510, 1516, 1530, 1573, 1616, 1631, 1919, 2992, 3000, 3098, 3110, 3134, 3144, 3187, 3227, 3632
Zero-point energy: 5.324 eV
Entropy at 298.15 K (vibrations below 60 cm^-1 counted as 60): 534.8 J/(mol K)
Rotational constants (GHz): 0.452, 0.389, 0.219

C[C@@H]1C[C@@H]1CCc1cnc(C(F)(F)F)cn1, C11H13F3N2:

29
C[C@@H]1C[C@@H]1CCc1cnc(C(F)(F)F)cn1
H 2.4617 -2.3571 -0.7231
N 1.6404 -0.2619 1.7706
H -0.7596 -1.2885 0.4799
C 2.1031 -1.4626 -0.2358
C -0.7218 1.5403 -1.6694
C -1.6630 1.5993 -0.4944
C -1.6709 -1.0183 -0.0542
F 3.4846 -2.1040 2.8640
H -2.4443 -1.7325 0.2282
H -3.3281 0.6004 -1.5507
H -0.9972 2.3171 -2.3854
C -2.1131 0.3813 0.2801
N 1.6935 -0.4599 -1.0187
C 2.5062 -2.4853 2.0443
H 1.3623 1.8002 -2.1685
H 0.8944 1.6318 1.4768
H -2.2579 0.5563 1.3384
C 1.2432 0.7309 0.9885
F 1.4975 -2.9240 2.7989
H 0.8402 2.7031 -0.7436
H -0.8144 0.5876 -2.1923
F 2.9573 -3.5241 1.3321
H -1.4841 -1.1408 -1.1200
H -3.8742 1.6798 -0.1887
C 0.7446 1.7532 -1.2729
C -3.0759 1.0986 -0.6238
H -1.5501 2.4955 0.1055
C 1.2578 0.6430 -0.4107
C 2.0677 -1.3591 1.1448

Harmonic vibrations (cm^-1): 25, 39, 48, 69, 95, 142, 164, 192, 221, 246, 287, 324, 340, 361, 403, 411, 426, 465, 498, 549, 584, 612, 640, 655, 751, 773, 774, 810, 846, 859, 889, 912, 938, 966, 978, 999, 1033, 1046, 1050, 1073, 1113, 1119, 1122, 1152, 1192, 1205, 1206, 1214, 1231, 1253, 1254, 1270, 1326, 1339, 1354, 1378, 1400, 1401, 1429, 1441, 1485, 1491, 1498, 1504, 1520, 1529, 1586, 1629, 3038, 3043, 3048, 3088, 3107, 3110, 3119, 3130, 3133, 3155, 3181, 3211, 3227
Zero-point energy: 6.244 eV
Entropy at 298.15 K (vibrations below 60 cm^-1 counted as 60): 508.9 J/(mol K)
Rotational constants (GHz): 1.087, 0.292, 0.266